## Electron affinities of radicals, computed (isolated molecules, 298.15 K, ±2 kJ/mol)

| radical | anion | electron affinity (kJ/mol) |
| --- | --- | --- |
| CSC(C[CH]C#N)N=O | CSC(C[CH-]C#N)N=O | 191 |
| CON1CC1[CH]C(C)=O | CON1CC1[CH-]C(C)=O | 193 |
| CC(=O)[C](O)CC(=O)O | CC(=O)[C-](O)CC(=O)O | 196 |
| [CH2]C(=O)CC1CN1OC | [CH2-]C(=O)CC1CN1OC | 199 |
| NC(=O)C[C](S)C(=O)O | NC(=O)C[C-](S)C(=O)O | 228 |
| CC(=O)C(O)[CH]C(=O)O | CC(=O)C(O)[CH-]C(=O)O | 241 |
| O=C[CH]C(O)CCO | O=C[CH-]C(O)CCO | 246 |
| NC(=O)[CH]C(S)C(=O)O | NC(=O)[CH-]C(S)C(=O)O | 270 |
| [O]CC(=O)OO[N+](=O)[O-] | O=C(C[O-])OO[N+](=O)[O-] | 286 |
| [O]C(CC=O)CCO | O=CCC([O-])CCO | 290 |
| NC(=O)CC([S])C(=O)O | NC(=O)CC([S-])C(=O)O | 330 |
| CC(=O)C(O)CC([O])=O | CC(=O)C(O)CC(=O)[O-] | 398 |
| NC(=O)CC(S)C([O])=O | NC(=O)CC(S)C(=O)[O-] | 399 |